Electron affinities of radicals (computed, isolated molecules, 298.15 K, machine-learned potential, ±3 kJ/mol)

{"radical": "CC(C)C1(CCc2ncon2)CC(NC[N]N)OO1", "anion": "CC(C)C1(CCc2ncon2)CC(NC[N-]N)OO1", "electron_affinity_kj_per_mol": 53}
{"radical": "CC(C)C1(CCc2ncon2)CC(NCN[NH])OO1", "anion": "CC(C)C1(CCc2ncon2)CC(NCN[NH-])OO1", "electron_affinity_kj_per_mol": 63}
{"radical": "COC(=O)[CH]Nc1cccc(C=O)c1", "anion": "COC(=O)[CH-]Nc1cccc(C=O)c1", "electron_affinity_kj_per_mol": 157}
{"radical": "CC(C)C1(CCc2ncon2)CC([N]CNN)OO1", "anion": "CC(C)C1(CCc2ncon2)CC([N-]CNN)OO1", "electron_affinity_kj_per_mol": 196}
{"radical": "COC(=O)C[N]c1cccc(C=O)c1", "anion": "COC(=O)C[N-]c1cccc(C=O)c1", "electron_affinity_kj_per_mol": 226}
{"radical": "[CH2]S(=O)(=O)c1ccc(F)cc1", "anion": "[CH2-]S(=O)(=O)c1ccc(F)cc1", "electron_affinity_kj_per_mol": 239}